Tautomeric equilibria, calculated (gas phase, 298.15 K, ±1.7 kJ/mol):

tautomer A	tautomer B	ΔH (A to B) (kJ/mol)	ΔG (A to B) (kJ/mol)
O=C(O)CC=CC=NF	OC(O)=CC=CC=NF	78.9	78.9
O=C(O)CC=CC=NF	O=C(O)C=CC=CNF	43.1	43.7
C=CCC(C)C(=O)OC	C=CCC(C)=C(O)OC	115.2	113.3
C#CC(CC#N)C(=O)O	C#CC(CC#N)=C(O)O	61.7	61.6
O=C1CCC(CO)O1	OCC1CC=C(O)O1	103.0	101.0
O=C=CBr	OC#CBr	139.3	139.0
NC(=O)N1CCNCC1	N=C(O)N1CCNCC1	60.7	61.6